**Calculated bond dissociation enthalpy by substituent (gas phase, 298.15 K, machine-learned potential, ±2 kJ/mol)**

substituent: molecule | product | bond dissociation enthalpy (kJ/mol)
vinyl: C=CCCCCCCN | [CH2]C=C + [CH2]CCCCN | 311
ethynyl: C#CCCCCCCN | C#C[CH2] + [CH2]CCCCN | 329
dimethylamino: CN(C)CCCCCCN | [CH2]N(C)C + [CH2]CCCCN | 337
methylthio: CSCCCCCCN | [CH2]SC + [CH2]CCCCN | 341
amino: NCCCCCCN | [CH2]N + [CH2]CCCCN | 342
formyl: NCCCCCCC=O | [CH2]CCCCN + [CH2]C=O | 346
cyano: N#CCCCCCCN | [CH2]C#N + [CH2]CCCCN | 349
cyclopropyl: NCCCCCCC1CC1 | [CH2]CCCCN + [CH2]C1CC1 | 358
methoxycarbonyl: COC(=O)CCCCCCN | [CH2]C(=O)OC + [CH2]CCCCN | 358
carbamoyl: NCCCCCCC(N)=O | [CH2]CCCCN + [CH2]C(N)=O | 360
methoxy: COCCCCCCN | [CH2]OC + [CH2]CCCCN | 362
ethyl: CCCCCCCCN | [CH2]CC + [CH2]CCCCN | 369
isopropyl: CC(C)CCCCCCN | [CH2]C(C)C + [CH2]CCCCN | 370
methyl: CCCCCCCN | [CH2]C + [CH2]CCCCN | 370
hydroxy: NCCCCCCO | [CH2]CCCCN + [CH2]O | 371
aminomethyl: NCCCCCCCN | [CH2]CN + [CH2]CCCCN | 372
benzyl: NCCCCCCCc1ccccc1 | [CH2]CCCCN + [CH2]Cc1ccccc1 | 376
bromo: NCCCCCCBr | [CH2]CCCCN + [CH2]Br | 377
methylsulfonyl: CS(=O)(=O)CCCCCCN | [CH2]S(C)(=O)=O + [CH2]CCCCN | 388
trifluoromethyl: NCCCCCCC(F)(F)F | [CH2]CCCCN + [CH2]C(F)(F)F | 390

dimethylamino: CN(C)c1cccc(NC(=O)CC(=O)O)c1 | CN(C)c1cccc([N]C(=O)CC(=O)O)c1 + [H] | 406
cyclopropyl: O=C(O)CC(=O)Nc1cccc(C2CC2)c1 | O=C(O)CC(=O)[N]c1cccc(C2CC2)c1 + [H] | 407
ethyl: CCc1cccc(NC(=O)CC(=O)O)c1 | CCc1cccc([N]C(=O)CC(=O)O)c1 + [H] | 408
methoxy: COc1cccc(NC(=O)CC(=O)O)c1 | COc1cccc([N]C(=O)CC(=O)O)c1 + [H] | 409
isopropyl: CC(C)c1cccc(NC(=O)CC(=O)O)c1 | CC(C)c1cccc([N]C(=O)CC(=O)O)c1 + [H] | 409
amino: Nc1cccc(NC(=O)CC(=O)O)c1 | Nc1cccc([N]C(=O)CC(=O)O)c1 + [H] | 410
hydroxymethyl: O=C(O)CC(=O)Nc1cccc(CO)c1 | O=C(O)CC(=O)[N]c1cccc(CO)c1 + [H] | 411
acetoxy: CC(=O)Oc1cccc(NC(=O)CC(=O)O)c1 | CC(=O)Oc1cccc([N]C(=O)CC(=O)O)c1 + [H] | 412
carbamoyl: NC(=O)c1cccc(NC(=O)CC(=O)O)c1 | NC(=O)c1cccc([N]C(=O)CC(=O)O)c1 + [H] | 413
acetamido: CC(=O)Nc1cccc(NC(=O)CC(=O)O)c1 | CC(=O)Nc1cccc([N]C(=O)CC(=O)O)c1 + [H] | 413
hydroxy: O=C(O)CC(=O)Nc1cccc(O)c1 | O=C(O)CC(=O)[N]c1cccc(O)c1 + [H] | 414
fluoro: O=C(O)CC(=O)Nc1cccc(F)c1 | O=C(O)CC(=O)[N]c1cccc(F)c1 + [H] | 415
vinyl: C=Cc1cccc(NC(=O)CC(=O)O)c1 | C=Cc1cccc([N]C(=O)CC(=O)O)c1 + [H] | 416
methylthio: CSc1cccc(NC(=O)CC(=O)O)c1 | CSc1cccc([N]C(=O)CC(=O)O)c1 + [H] | 417
acetyl: CC(=O)c1cccc(NC(=O)CC(=O)O)c1 | CC(=O)c1cccc([N]C(=O)CC(=O)O)c1 + [H] | 419
formyl: O=Cc1cccc(NC(=O)CC(=O)O)c1 | O=Cc1cccc([N]C(=O)CC(=O)O)c1 + [H] | 422
methylsulfonyl: CS(=O)(=O)c1cccc(NC(=O)CC(=O)O)c1 | CS(=O)(=O)c1cccc([N]C(=O)CC(=O)O)c1 + [H] | 423
trifluoromethyl: O=C(O)CC(=O)Nc1cccc(C(F)(F)F)c1 | O=C(O)CC(=O)[N]c1cccc(C(F)(F)F)c1 + [H] | 423
nitro: O=C(O)CC(=O)Nc1cccc([N+](=O)[O-])c1 | O=C(O)CC(=O)[N]c1cccc([N+](=O)[O-])c1 + [H] | 427
bromo: O=C(O)CC(=O)Nc1cccc(Br)c1 | O=C(O)CC(=O)[N]c1cccc(Br)c1 + [H] | 430

ethyl: CCc1cccc(C(C)=O)c1 | CCc1[c]c(C(C)=O)ccc1 + [H] | 467
methyl: CC(=O)c1cccc(C)c1 | CC(=O)c1[c]c(C)ccc1 + [H] | 468
H: CC(=O)c1ccccc1 | CC(=O)c1[c]cccc1 + [H] | 468
methylthio: CSc1cccc(C(C)=O)c1 | CSc1[c]c(C(C)=O)ccc1 + [H] | 468
chloromethyl: CC(=O)c1cccc(CCl)c1 | CC(=O)c1[c]c(CCl)ccc1 + [H] | 470
methoxycarbonyl: COC(=O)c1cccc(C(C)=O)c1 | COC(=O)c1[c]c(C(C)=O)ccc1 + [H] | 473
trifluoromethyl: CC(=O)c1cccc(C(F)(F)F)c1 | CC(=O)c1[c]c(C(F)(F)F)ccc1 + [H] | 474
hydroxy: CC(=O)c1cccc(O)c1 | CC(=O)c1[c]c(O)ccc1 + [H] | 474
fluoro: CC(=O)c1cccc(F)c1 | CC(=O)c1[c]c(F)ccc1 + [H] | 479